# Calculated vibrations (gas phase, harmonic)

## CC(=O)NN(C(=O)O)[Si](C)(C)C, C6H14N2O3Si

Frequencies (harmonic, cm-1): 43, 55, 67, 81, 91, 112, 143, 150, 154, 180, 193, 197, 224, 228, 251, 324, 381, 384, 453, 509, 517, 539, 612, 642, 664, 689, 704, 708, 769, 776, 793, 801, 873, 877, 879, 964, 1013, 1059, 1106, 1168, 1238, 1288, 1290, 1296, 1310, 1404, 1422, 1453, 1460, 1464, 1467, 1472, 1478, 1483, 1495, 1528, 1776, 1798, 3032, 3033, 3034, 3058, 3110, 3114, 3118, 3132, 3134, 3136, 3138, 3165, 3597, 3812
Zero-point energy: 545 kJ/mol
Entropy at 298.15 K (vibrations below 60 cm^-1 counted as 60): 531.2 J/(mol K)
Rotational constants (GHz): 1.041, 0.711, 0.533

## CC(=O)NN(C(=O)O)c1ccccc1, C9H10N2O3

Frequencies (harmonic, cm-1): 32, 47, 70, 79, 86, 155, 170, 222, 314, 348, 368, 414, 432, 478, 486, 512, 547, 565, 603, 624, 636, 693, 705, 766, 778, 799, 848, 869, 927, 988, 1005, 1007, 1019, 1035, 1056, 1060, 1110, 1174, 1175, 1205, 1247, 1317, 1330, 1351, 1363, 1412, 1442, 1464, 1478, 1492, 1496, 1535, 1638, 1650, 1790, 1806, 3055, 3128, 3178, 3188, 3197, 3211, 3222, 3251, 3582, 3802
Zero-point energy: 491 kJ/mol
Entropy at 298.15 K (vibrations below 60 cm^-1 counted as 60): 475.0 J/(mol K)
Rotational constants (GHz): 1.088, 0.526, 0.409

## CC(=O)NN(C(=O)O)c1ccco1, C7H8N2O4

Frequencies (harmonic, cm-1): 30, 66, 76, 85, 94, 107, 161, 254, 296, 373, 413, 436, 471, 484, 539, 549, 604, 612, 633, 710, 754, 778, 789, 832, 858, 888, 898, 935, 1024, 1039, 1061, 1063, 1106, 1168, 1197, 1253, 1264, 1320, 1358, 1411, 1423, 1450, 1462, 1484, 1496, 1544, 1664, 1791, 1820, 3060, 3139, 3179, 3264, 3275, 3295, 3575, 3806
Zero-point energy: 411 kJ/mol
Entropy at 298.15 K (vibrations below 60 cm^-1 counted as 60): 463.4 J/(mol K)
Rotational constants (GHz): 1.251, 0.629, 0.503

## CC(=O)NN(C(C)=O)C(=O)O, C5H8N2O4

Frequencies (harmonic, cm-1): 57, 84, 86, 90, 108, 129, 181, 269, 327, 385, 387, 419, 488, 560, 576, 588, 612, 655, 725, 779, 831, 891, 949, 980, 1017, 1060, 1069, 1081, 1222, 1255, 1275, 1388, 1404, 1425, 1472, 1479, 1489, 1493, 1519, 1541, 1731, 1807, 1858, 3056, 3067, 3132, 3146, 3176, 3182, 3256, 3581
Zero-point energy: 379 kJ/mol
Entropy at 298.15 K (vibrations below 60 cm^-1 counted as 60): 442.6 J/(mol K)
Rotational constants (GHz): 1.542, 1.014, 0.707

## CC(=O)NN(CF)C(=O)O, C4H7FN2O3

Frequencies (harmonic, cm-1): 46, 56, 67, 80, 98, 106, 279, 310, 343, 425, 480, 526, 528, 540, 603, 652, 718, 780, 860, 950, 1005, 1032, 1060, 1084, 1166, 1241, 1260, 1331, 1374, 1404, 1430, 1476, 1479, 1495, 1520, 1529, 1795, 1821, 3057, 3120, 3134, 3172, 3197, 3599, 3811
Zero-point energy: 335 kJ/mol
Entropy at 298.15 K (vibrations below 60 cm^-1 counted as 60): 436.2 J/(mol K)
Rotational constants (GHz): 1.824, 1.014, 0.780

## CC(=O)NN(F)C(=O)O, C3H5FN2O3

Frequencies (harmonic, cm-1): 59, 72, 90, 142, 160, 276, 342, 416, 437, 487, 534, 575, 612, 620, 672, 710, 785, 865, 923, 1043, 1066, 1214, 1292, 1317, 1410, 1416, 1475, 1484, 1492, 1814, 1884, 3066, 3141, 3185, 3530, 3725
Zero-point energy: 253 kJ/mol
Entropy at 298.15 K (vibrations below 60 cm^-1 counted as 60): 401.2 J/(mol K)
Rotational constants (GHz): 3.172, 1.011, 0.880